## Computed isomers (isolated molecules, 298.15 K, from a machine-learned potential, ±0.3 kcal/mol)

### C15H19BrN4O2

isomer,enthalpy above the lowest of these (kcal/mol)
O=C(Nc1cc(O)c(Br)nn1)[C@H]1C[C@H]2CN[C@@H]3CCCC[C@]231,0.0
O=C(Nc1cc(O)c(Br)nn1)[C@H]1C[C@@H]2CN[C@H]3CCCC[C@@]231,0.7
O=C(Nc1cc(O)c(Br)nn1)[C@H]1C[C@H]2CN[C@H]3CCCC[C@@]231,27.1

### C13H24N4O2

isomer,enthalpy above the lowest of these (kcal/mol)
N[C@H]1NC[C@]2([N+](=O)[O-])[C@H]3CCCCC[C@H]3CC[C@@H]2N1,0.0
N[C@H]1NC[C@]2([N+](=O)[O-])[C@@H](CC[C@H]3CCCCC[C@H]32)N1,6.4
N[C@H]1NC[C@]2([N+](=O)[O-])[C@@H](CC[C@@H]3CCCCC[C@@H]32)N1,8.1
N[C@H]1NC[C@]2([N+](=O)[O-])[C@H](CC[C@H]3CCCCC[C@H]32)N1,8.2